## Computed enthalpies of homolysis (gas phase, 298.15 K, some bonds left out, ±2 kJ/mol)

### C=C(C)C(N)(O)CC(C)=O

bond: radicals formed; enthalpy of homolysis (kJ/mol)
C-C: C=C(C)[C](N)O + [CH2]C(C)=O; 287.5
C-N: C=C(C)[C](O)CC(C)=O + amino radical ([NH2]); 313.7
C-O: C=C(C)[C](N)CC(C)=O + hydroxyl radical ([OH]); 345.9
C-C: C=C(C)C(N)(O)C[C]=O + methyl radical ([CH3]); 359.7
C-C: [CH2]C(N)(O)C(=C)C + acetyl radical (C[C]=O); 364.4
C-H: [CH2]C(=C)C(N)(O)CC(C)=O + hydrogen atom ([H]); 368.8
C-C: C=[C]C + CC(=O)C[C](N)O; 390.1
C-H: C=C(C)C(N)(O)[CH]C(C)=O + hydrogen atom ([H]); 395.9
C-H: [CH2]C(=O)CC(N)(O)C(=C)C + hydrogen atom ([H]); 403.7
C-C: C=[C]C(N)(O)CC(C)=O + methyl radical ([CH3]); 421.5
N-H: C=C(C)C([NH])(O)CC(C)=O + hydrogen atom ([H]); 430.5
O-H: C=C(C)C(N)([O])CC(C)=O + hydrogen atom ([H]); 445.1
C-H: [CH]=C(C)C(N)(O)CC(C)=O + hydrogen atom ([H]); 468.3

### C=C(C)C(N)(O)Cc1ccc(C#N)cc1

C-C: C=C(C)[C](N)O + [CH2]c1ccc(C#N)cc1; 251.4
C-N: C=C(C)[C](O)Cc1ccc(C#N)cc1 + amino radical ([NH2]); 315.8
C-O: C=C(C)[C](N)Cc1ccc(C#N)cc1 + hydroxyl radical ([OH]); 344.0
C-H: [CH2]C(=C)C(N)(O)Cc1ccc(C#N)cc1 + hydrogen atom ([H]); 368.3
C-H: C=C(C)C(N)(O)[CH]c1ccc(C#N)cc1 + hydrogen atom ([H]); 375.9
C-C: C=[C]C + N#Cc1ccc(C[C](N)O)cc1; 391.9
C-C: C=[C]C(N)(O)Cc1ccc(C#N)cc1 + methyl radical ([CH3]); 420.8
N-H: C=C(C)C([NH])(O)Cc1ccc(C#N)cc1 + hydrogen atom ([H]); 430.8
O-H: C=C(C)C(N)([O])Cc1ccc(C#N)cc1 + hydrogen atom ([H]); 439.7
C-C: [CH2]C(N)(O)C(=C)C + N#Cc1cc[c]cc1; 441.9
C-H: [CH]=C(C)C(N)(O)Cc1ccc(C#N)cc1 + hydrogen atom ([H]); 467.1
C-H: C=C(C)C(N)(O)Cc1[c]cc(C#N)cc1 + hydrogen atom ([H]); 472.7
C-H: C=C(C)C(N)(O)Cc1c[c]c(C#N)cc1 + hydrogen atom ([H]); 478.0
C-C: C=C(C)C(N)(O)Cc1cc[c]cc1 + [C]#N; 561.7

### C=C(C)CC(N)(O)Br

C-Br: C=C(C)C[C](N)O + bromine atom ([Br]); 288.1
C-C: [CH2]C(=C)C + N[C](O)Br; 300.2
C-H: [CH2]C(=C)CC(N)(O)Br + hydrogen atom ([H]); 365.0
C-N: C=C(C)C[C](O)Br + amino radical ([NH2]); 372.5
C-H: C=C(C)[CH]C(N)(O)Br + hydrogen atom ([H]); 377.9
C-O: C=C(C)C[C](N)Br + hydroxyl radical ([OH]); 397.3
C-C: C=[C]CC(N)(O)Br + methyl radical ([CH3]); 413.6
C-H: [CH]=C(C)CC(N)(O)Br + hydrogen atom ([H]); 469.1

### C=C(C)CC(N)(O)C(=O)O

C-C: [CH2]C(=C)C + N[C](O)C(=O)O; 239.3
C-N: C=C(C)C[C](O)C(=O)O + amino radical ([NH2]); 315.0
C-O: C=C(C)C[C](N)C(=O)O + hydroxyl radical ([OH]); 331.6
C-C: C=C(C)C[C](N)O + O=[C]O; 364.0
C-H: [CH2]C(=C)CC(N)(O)C(=O)O + hydrogen atom ([H]); 368.8
C-H: C=C(C)[CH]C(N)(O)C(=O)O + hydrogen atom ([H]); 375.6
C-C: C=[C]CC(N)(O)C(=O)O + methyl radical ([CH3]); 413.6
C-C: C=[C]C + [CH2]C(N)(O)C(=O)O; 414.7
N-H: C=C(C)CC([NH])(O)C(=O)O + hydrogen atom ([H]); 431.6
O-H: C=C(C)CC(N)([O])C(=O)O + hydrogen atom ([H]); 446.7
C-O: C=C(C)CC(N)(O)[C]=O + hydroxyl radical ([OH]); 461.2
C-H: [CH]=C(C)CC(N)(O)C(=O)O + hydrogen atom ([H]); 463.7
O-H: C=C(C)CC(N)(O)C([O])=O + hydrogen atom ([H]); 464.9